Distorted molecules, calculated positions (Å), relaxed positions (Å), forces (eV/Å, ±0.009) and work on the way back, half of force times distance (eV). Atoms in the order of the SMILES, hydrogens last

## N#CCN(C(=O)O)c1cccs1

Positions:
N1 0.35 -1.89 -2.79
C2 -0.29 -1.02 -2.43
C3 -1.09 0.08 -1.83
N4 -0.30 0.62 -0.68
C5 0.43 1.86 -0.90
O6 0.42 2.50 -1.97
O7 1.17 2.25 0.16
C8 -0.13 0.07 0.54
C9 0.81 -1.04 0.86
C10 0.46 -1.55 2.07
C11 -0.55 -0.98 2.77
S12 -1.31 0.32 1.85
H13 -1.98 -0.25 -1.41
H14 -1.08 0.86 -2.53
H15 1.59 3.04 -0.03
H16 1.40 -1.41 -0.02
H17 0.99 -2.35 2.56
H18 -0.93 -1.17 3.73

Relaxed positions:
N1 0.33 -1.88 -2.85
C2 -0.26 -1.00 -2.39
C3 -1.00 0.12 -1.78
N4 -0.26 0.71 -0.67
C5 0.44 1.86 -0.92
O6 0.44 2.44 -1.98
O7 1.12 2.26 0.16
C8 -0.16 -0.02 0.53
C9 0.69 -1.04 0.82
C10 0.47 -1.58 2.11
C11 -0.55 -0.95 2.77
S12 -1.25 0.30 1.83
H13 -1.95 -0.25 -1.42
H14 -1.16 0.89 -2.53
H15 1.56 3.08 -0.11
H16 1.44 -1.40 0.12
H17 1.03 -2.39 2.54
H18 -0.92 -1.15 3.76

Forces:
N1 0.97 -1.25 -0.66
C2 -1.49 1.25 1.01
C3 3.71 -0.49 1.20
N4 1.59 4.26 -1.90
C5 -0.38 0.11 -2.38
O6 -0.36 -1.59 2.19
O7 -1.92 -3.07 0.63
C8 1.03 -4.20 2.74
C9 -2.54 3.49 -4.12
C10 0.89 -1.78 2.43
C11 -1.08 1.69 -1.30
S12 1.57 -1.09 -0.30
H13 -1.94 -0.57 0.15
H14 -0.78 1.18 -0.92
H15 1.02 2.22 -0.95
H16 -0.38 0.28 1.73
H17 0.12 -0.17 -0.15
H18 -0.04 -0.28 0.62

Work:
N1 0.00
C2 0.01
C3 0.19
N4 0.21
C5 0.02
O6 0.03
O7 0.03
C8 0.16
C9 0.23
C10 0.08
C11 0.03
S12 0.06
H13 -0.03
H14 0.05
H15 0.07
H16 0.11
H17 0.01
H18 0.01

Sum of the work: 1.28 eV. Energy above the relaxed shape: 1.33 eV

## O=C1NC[C@@H]1Cl

Positions:
O1 -1.82 -0.42 1.52
C2 -0.91 -0.17 0.63
N3 -0.94 -0.07 -0.65
C4 0.49 0.21 -0.86
C5 0.61 0.18 0.67
Cl6 1.59 -1.05 1.49
H7 -1.61 -0.25 -1.33
H8 0.70 1.09 -1.34
H9 0.99 -0.65 -1.22
H10 0.73 1.17 1.17

Relaxed positions:
O1 -1.77 -0.40 1.50
C2 -0.93 -0.16 0.68
N3 -0.93 -0.10 -0.69
C4 0.50 0.15 -0.84
C5 0.58 0.19 0.71
Cl6 1.61 -1.01 1.47
H7 -1.66 -0.27 -1.35
H8 0.74 1.09 -1.33
H9 1.06 -0.67 -1.27
H10 0.79 1.17 1.13

Forces:
O1 3.95 0.98 -3.74
C2 -3.53 -1.28 6.96
N3 1.49 0.80 -2.77
C4 -0.93 -2.54 1.94
C5 -0.83 1.09 1.81
Cl6 -0.13 0.49 -0.58
H7 -1.59 -0.30 -0.98
H8 0.62 2.25 -1.24
H9 0.66 -0.62 -0.95
H10 0.30 -0.87 -0.45

Work:
O1 0.15
C2 0.20
N3 0.05
C4 0.09
C5 0.05
Cl6 0.01
H7 0.05
H8 0.01
H9 0.05
H10 0.02

Sum of the work: 0.69 eV. Energy above the relaxed shape: 0.73 eV